# Calculated reaction thermochemistry (gas phase, 298.15 K, from a machine-learned potential, ±0.6 kcal/mol)

reaction	type	reaction enthalpy (kcal/mol)	Gibbs energy of reaction (kcal/mol)	log10 K
Cc1ncc(C#N)c(Cl)n1 + Cl ⇌ Cc1ncc(C#N)cn1 + ClCl	reverse of the chlorination of the aromatic ring	29.2	28.7	-21.0
C#N + Cc1cnc(C)nc1 ⇌ Cc1ncc(C#N)cn1 + C	reverse of the exchange of groups with methane	-6.4	-5.4	3.9
Cc1ncc(C#N)c([N+](=O)[O-])n1 + O ⇌ Cc1ncc(C#N)cn1 + O[N+](=O)[O-]	reverse of the nitration of the aromatic ring with nitric acid	21.3	20.0	-14.7
N#Cc1cnc(CCl)nc1 + Cl ⇌ Cc1ncc(C#N)cn1 + ClCl	reverse of the chlorination of a saturated carbon	24.1	23.2	-17.0